# Computed bond strengths (isolated molecules, 298.15 K, some bonds left out, from a machine-learned potential, ±2 kJ/mol)

## C=C(C)CC(=O)ON=CC

{"bond": "N-O", "radicals_formed": "C=C(C)CC([O])=O + CC=[N]", "bond_dissociation_enthalpy_kj_per_mol": 211.8}
{"bond": "C-O", "radicals_formed": "C=C(C)C[C]=O + CC=N[O]", "bond_dissociation_enthalpy_kj_per_mol": 304.9}
{"bond": "C-C", "radicals_formed": "[CH2]C(=C)C + CC=NO[C]=O", "bond_dissociation_enthalpy_kj_per_mol": 323.5}
{"bond": "C-H", "radicals_formed": "C=C(C)[CH]C(=O)ON=CC + [H]", "bond_dissociation_enthalpy_kj_per_mol": 352.3}
{"bond": "C-H", "radicals_formed": "[CH2]C=NOC(=O)CC(=C)C + [H]", "bond_dissociation_enthalpy_kj_per_mol": 372.4}
{"bond": "C-H", "radicals_formed": "[CH2]C(=C)CC(=O)ON=CC + [H]", "bond_dissociation_enthalpy_kj_per_mol": 372.7}
{"bond": "C-C", "radicals_formed": "C=[C]C + [CH2]C(=O)ON=CC", "bond_dissociation_enthalpy_kj_per_mol": 395.1}
{"bond": "C-C", "radicals_formed": "[CH]=NOC(=O)CC(=C)C + [CH3]", "bond_dissociation_enthalpy_kj_per_mol": 410.5}
{"bond": "C-C", "radicals_formed": "C=[C]CC(=O)ON=CC + [CH3]", "bond_dissociation_enthalpy_kj_per_mol": 421.3}
{"bond": "C-H", "radicals_formed": "[CH]=C(C)CC(=O)ON=CC + [H]", "bond_dissociation_enthalpy_kj_per_mol": 469.6}

## CC#Cc1c[nH]c2ccccc12

{"bond": "N-H", "radicals_formed": "CC#CC1=C[N]c2ccccc21 + [H]", "bond_dissociation_enthalpy_kj_per_mol": 364.9}
{"bond": "C-H", "radicals_formed": "[CH2]C#Cc1c[nH]c2ccccc12 + [H]", "bond_dissociation_enthalpy_kj_per_mol": 366.2}
{"bond": "C-H", "radicals_formed": "CC#Cc1c[nH]c2c[c]ccc12 + [H]", "bond_dissociation_enthalpy_kj_per_mol": 472.6}
{"bond": "C-H", "radicals_formed": "CC#Cc1c[nH]c2cc[c]cc12 + [H]", "bond_dissociation_enthalpy_kj_per_mol": 472.9}
{"bond": "C-H", "radicals_formed": "CC#Cc1c[nH]c2[c]cccc12 + [H]", "bond_dissociation_enthalpy_kj_per_mol": 474.8}
{"bond": "C-H", "radicals_formed": "CC#Cc1c[nH]c2ccc[c]c12 + [H]", "bond_dissociation_enthalpy_kj_per_mol": 476.5}
{"bond": "C-C", "radicals_formed": "[CH3] + [C]#Cc1c[nH]c2ccccc12", "bond_dissociation_enthalpy_kj_per_mol": 488.1}
{"bond": "C-H", "radicals_formed": "CC#Cc1[c][nH]c2ccccc12 + [H]", "bond_dissociation_enthalpy_kj_per_mol": 501.7}
{"bond": "C-C", "radicals_formed": "[C]#CC + [c]1c[nH]c2ccccc12", "bond_dissociation_enthalpy_kj_per_mol": 617.7}

## Nc1cccc(NC2CCC(NC(=O)c3ccccc3)SC2)c1

{"bond": "C-N", "radicals_formed": "[NH]c1cccc(N)c1 + O=C(NC1CC[CH]CS1)c1ccccc1", "bond_dissociation_enthalpy_kj_per_mol": 307.8}
{"bond": "N-H", "radicals_formed": "Nc1cccc([N]C2CCC(NC(=O)c3ccccc3)SC2)c1 + [H]", "bond_dissociation_enthalpy_kj_per_mol": 369.4}
{"bond": "C-N", "radicals_formed": "Nc1cccc(NC2CC[CH]SC2)c1 + [NH]C(=O)c1ccccc1", "bond_dissociation_enthalpy_kj_per_mol": 370.3}
{"bond": "N-H", "radicals_formed": "[NH]c1cccc(NC2CCC(NC(=O)c3ccccc3)SC2)c1 + [H]", "bond_dissociation_enthalpy_kj_per_mol": 377.9}
{"bond": "C-H", "radicals_formed": "Nc1cccc(N[C]2CCC(NC(=O)c3ccccc3)SC2)c1 + [H]", "bond_dissociation_enthalpy_kj_per_mol": 383.4}
{"bond": "C-H", "radicals_formed": "Nc1cccc(NC2CC[C](NC(=O)c3ccccc3)SC2)c1 + [H]", "bond_dissociation_enthalpy_kj_per_mol": 383.9}
{"bond": "C-N", "radicals_formed": "[NH]C1CCC(Nc2cccc(N)c2)CS1 + O=[C]c1ccccc1", "bond_dissociation_enthalpy_kj_per_mol": 393.7}
{"bond": "C-H", "radicals_formed": "Nc1cccc(NC2[CH]SC(NC(=O)c3ccccc3)CC2)c1 + [H]", "bond_dissociation_enthalpy_kj_per_mol": 396.1}
{"bond": "C-H", "radicals_formed": "Nc1cccc(NC2C[CH]C(NC(=O)c3ccccc3)SC2)c1 + [H]", "bond_dissociation_enthalpy_kj_per_mol": 416.2}
{"bond": "C-H", "radicals_formed": "Nc1cccc(NC2[CH]CC(NC(=O)c3ccccc3)SC2)c1 + [H]", "bond_dissociation_enthalpy_kj_per_mol": 420.0}
{"bond": "C-N", "radicals_formed": "Nc1c[c]ccc1 + [NH]C1CCC(NC(=O)c2ccccc2)SC1", "bond_dissociation_enthalpy_kj_per_mol": 423.0}
{"bond": "C-C", "radicals_formed": "Nc1cccc(NC2CCC(N[C]=O)SC2)c1 + [c]1ccccc1", "bond_dissociation_enthalpy_kj_per_mol": 423.8}
{"bond": "N-H", "radicals_formed": "Nc1cccc(NC2CCC([N]C(=O)c3ccccc3)SC2)c1 + [H]", "bond_dissociation_enthalpy_kj_per_mol": 432.1}
{"bond": "C-N", "radicals_formed": "[NH2] + O=C(NC1CCC(Nc2c[c]ccc2)CS1)c1ccccc1", "bond_dissociation_enthalpy_kj_per_mol": 434.7}
{"bond": "C-H", "radicals_formed": "Nc1cccc(NC2CCC(NC(=O)c3[c]cccc3)SC2)c1 + [H]", "bond_dissociation_enthalpy_kj_per_mol": 463.7}
{"bond": "C-H", "radicals_formed": "Nc1c[c]cc(NC2CCC(NC(=O)c3ccccc3)SC2)c1 + [H]", "bond_dissociation_enthalpy_kj_per_mol": 469.7}
{"bond": "C-H", "radicals_formed": "Nc1cccc(NC2CCC(NC(=O)c3c[c]ccc3)SC2)c1 + [H]", "bond_dissociation_enthalpy_kj_per_mol": 472.0}
{"bond": "C-H", "radicals_formed": "Nc1cccc(NC2CCC(NC(=O)c3cc[c]cc3)SC2)c1 + [H]", "bond_dissociation_enthalpy_kj_per_mol": 472.2}
{"bond": "C-H", "radicals_formed": "Nc1[c]c(NC2CCC(NC(=O)c3ccccc3)SC2)ccc1 + [H]", "bond_dissociation_enthalpy_kj_per_mol": 472.3}
{"bond": "C-H", "radicals_formed": "Nc1cc[c]c(NC2CCC(NC(=O)c3ccccc3)SC2)c1 + [H]", "bond_dissociation_enthalpy_kj_per_mol": 477.8}
{"bond": "C-H", "radicals_formed": "Nc1[c]ccc(NC2CCC(NC(=O)c3ccccc3)SC2)c1 + [H]", "bond_dissociation_enthalpy_kj_per_mol": 478.2}

## Brc1ccc2cc(C3CC3)oc2c1

{"bond": "C-Br", "radicals_formed": "[Br] + [c]1ccc2cc(C3CC3)oc2c1", "bond_dissociation_enthalpy_kj_per_mol": 343.8}
{"bond": "C-H", "radicals_formed": "Brc1ccc2cc([C]3CC3)oc2c1 + [H]", "bond_dissociation_enthalpy_kj_per_mol": 398.6}
{"bond": "C-H", "radicals_formed": "Brc1ccc2cc(C3[CH]C3)oc2c1 + [H]", "bond_dissociation_enthalpy_kj_per_mol": 456.3}
{"bond": "C-H", "radicals_formed": "Brc1c[c]c2cc(C3CC3)oc2c1 + [H]", "bond_dissociation_enthalpy_kj_per_mol": 474.7}
{"bond": "C-H", "radicals_formed": "Brc1[c]cc2cc(C3CC3)oc2c1 + [H]", "bond_dissociation_enthalpy_kj_per_mol": 478.6}
{"bond": "C-H", "radicals_formed": "Brc1[c]c2oc(C3CC3)cc2cc1 + [H]", "bond_dissociation_enthalpy_kj_per_mol": 486.1}
{"bond": "C-H", "radicals_formed": "Brc1ccc2[c]c(C3CC3)oc2c1 + [H]", "bond_dissociation_enthalpy_kj_per_mol": 502.8}
{"bond": "C-C", "radicals_formed": "Brc1ccc2c[c]oc2c1 + [CH]1CC1", "bond_dissociation_enthalpy_kj_per_mol": 511.3}